# Reaction enthalpies from bond strengths, computed (isolated molecules, 298.15 K, bond dissociation enthalpies in kJ/mol, machine-learned potential, ±2 kJ/mol)

CC#CC(F)c1ccccc1 + chloromethane, CCl -> CC(F)c1ccccc1 + CC#CCl; broken C-C in CC#CC(F)c1ccccc1 457.9, C-Cl in chloromethane, CCl 349.7; formed C-C in CC(F)c1ccccc1 335.8, C-Cl in CC#CCl 458.8; ΔH 807.6 - 794.6 = 13.0 kJ/mol

CC#CC(c1ccccc1)C(F)(F)F + hydrogen, [H][H] -> CC#CCC(F)(F)F + benzene, c1ccccc1; broken C-C in CC#CC(c1ccccc1)C(F)(F)F 383.2, H-H in hydrogen, [H][H] 435.4; formed C-H in CC#CCC(F)(F)F 382.1, C-H in benzene, c1ccccc1 471.0; ΔH 818.6 - 853.1 = -34.5 kJ/mol

CC(=O)C(c1ccccc1)C(C)(C)C + water, O -> CC(C)(C)C(C(=O)O)c1ccccc1 + methane, C; broken C-C in CC(=O)C(c1ccccc1)C(C)(C)C 350.5, O-H in water, O 496.4; formed C-O in CC(C)(C)C(C(=O)O)c1ccccc1 453.2, C-H in methane, C 438.0; ΔH 846.9 - 891.2 = -44.3 kJ/mol